Electron affinities of radicals, calculated (gas phase, 298.15 K, machine-learned potential, ±0.03 eV)

radical: anion; electron affinity (eV)
- Cc1ccc(CC([CH]C=O)N(C)C)cc1: Cc1ccc(CC([CH-]C=O)N(C)C)cc1; 2.070